# Tautomers (computed, isolated molecules, 298.15 K, ±0.3 to 1 kcal/mol)

tautomer A: tautomer B; ΔH (A to B) (kcal/mol); ΔG (A to B) (kcal/mol)
- NC(=O)c1c[nH]c2cc(C=O)ccc12: N=C(O)C1=c2ccc(=CO)cc2N=C1; 40.3; 40.6
- NC(=O)c1c[nH]c2cc(C=O)ccc12: N=C(O)c1c[nH]c2cc(C=O)ccc12; 11.1; 11.3
- NC(=O)c1c[nH]c2cc(C=O)ccc12: NC(=O)C1C=Nc2cc(C=O)ccc21; 13.8; 13.5
- O=C(C=CCO)CO: O=CC(O)C=CCO; 6.5; 6.6
- O=C(C=CCO)CO: OC=C(O)C=CCO; 7.6; 7.7
- COC(=O)c1nc(S(C)(=O)=O)c[nH]1: COC(=O)C1N=CC(S(C)(=O)=O)=N1; 25.2; 24.9
- COC(=O)c1nc(S(C)(=O)=O)c[nH]1: COC(=O)c1ncc(S(C)(=O)=O)[nH]1; 1.7; 1.7
- COC(=O)c1nc(S(C)(=O)=O)c[nH]1: COC(O)=C1N=CC(S(C)(=O)=O)=N1; 24.0; 24.5
- CSc1cc(N)n[nH]1: CSC1=NNC(=N)C1; 11.6; 12.0
- CSc1cc(N)n[nH]1: CSc1cc(N)[nH]n1; 1.6; 1.5
- CSc1cc(N)n[nH]1: CSC1=NN=C(N)C1; 10.4; 10.8
- CSc1cc(N)n[nH]1: CSc1cc(=N)[nH][nH]1; 20.8; 21.3
- COC(=O)C1CC(S)CO1: COC(O)=C1CC(S)CO1; 24.3; 23.4
- CCCC(C)CC(=O)O: CCCC(C)C=C(O)O; 25.7; 25.4
- O=C(CO)CCF: OC=C(O)CCF; 7.8; 8.7
- O=C(CO)CCF: OCC(O)=CCF; 11.7; 12.0
- O=C(CO)CCF: O=CC(O)CCF; 2.4; 3.4
- CC(=O)C1Cc2cc3c(P(C)C)ccc(Cl)c3c(NO)c2C1Br: CC(O)=C1Cc2cc3c(P(C)C)ccc(Cl)c3c(NO)c2C1Br; 6.3; 6.6
- CC(=O)C1Cc2cc3c(P(C)C)ccc(Cl)c3c(NO)c2C1Br: C=C(O)C1Cc2cc3c(P(C)C)ccc(Cl)c3c(NO)c2C1Br; 11.6; 12.5